Conformers, calculated (isolated molecules, atoms numbered as in the SMILES, hydrogens last, ±0.004 eV):

N#CC[C@@](N)(C#N)CN:

conformer,shape,energy above the lowest (eV)
1,C2-C3-C4-N5 -58°; C3-C4-N5-H12 70°; C3-C4-C8-N9 180°; C4-C8-N9-H16 79°,0.000
2,C2-C3-C4-N5 -56°; C3-C4-N5-H12 55°; C3-C4-C8-N9 56°; C4-C8-N9-H16 64°,0.034

CN(C)[C@@H]1N[C@@H](/C=N/O)C[C@@H](CC(=O)c2noc(C#N)n2)[C@@H]1Cl:

conformer,shape,energy above the lowest (eV)
1,C1-N2-C4-N5 171°; N5-C6-C7-N8 137°; C7-N8-O9-H34 171°; C10-C11-C12-C13 -52°; C11-C12-C13-O14 143°; N2 on C4 equatorial; C7 on C6 axial; C12 on C11 axial; Cl23 on C22 axial,0.000
2,C1-N2-C4-N5 -57°; N5-C6-C7-N8 127°; C7-N8-O9-H34 -179°; C10-C11-C12-C13 -71°; C11-C12-C13-O14 -9°,0.049
3,C1-N2-C4-N5 -170°; N5-C6-C7-N8 144°; C7-N8-O9-H34 179°; C10-C11-C12-C13 -161°; C11-C12-C13-O14 -3°; N2 on C4 equatorial; C7 on C6 axial; C12 on C11 axial; Cl23 on C22 axial,0.101
4,C1-N2-C4-N5 169°; N5-C6-C7-N8 -124°; C7-N8-O9-H34 -179°; C10-C11-C12-C13 -166°; C11-C12-C13-O14 5°,0.111
5,C1-N2-C4-N5 -67°; N5-C6-C7-N8 -122°; C7-N8-O9-H34 -179°; C10-C11-C12-C13 -170°; C11-C12-C13-O14 -100°,0.113

CN(C)[C@@H]1N[C@@H](/C=N/O)C[C@@H](CC(=O)c2noc(C#N)n2)[C@H]1Cl:

conformer,shape,energy above the lowest (eV)
1,C1-N2-C4-N5 -48°; N5-C6-C7-N8 -117°; C7-N8-O9-H34 180°; C10-C11-C12-C13 57°; C11-C12-C13-O14 -72°; N2 on C4 axial; C7 on C6 equatorial; C12 on C11 equatorial; Cl23 on C22 axial,0.000
2,C1-N2-C4-N5 67°; N5-C6-C7-N8 -3°; C7-N8-O9-H34 -180°; C10-C11-C12-C13 179°; C11-C12-C13-O14 19°,0.132
3,C1-N2-C4-N5 -60°; N5-C6-C7-N8 128°; C7-N8-O9-H34 180°; C10-C11-C12-C13 -73°; C11-C12-C13-O14 98°,0.181
4,C1-N2-C4-N5 64°; N5-C6-C7-N8 -113°; C7-N8-O9-H34 179°; C10-C11-C12-C13 -73°; C11-C12-C13-O14 -8°,0.186
5,C1-N2-C4-N5 178°; N5-C6-C7-N8 -127°; C7-N8-O9-H34 -179°; C10-C11-C12-C13 -74°; C11-C12-C13-O14 -7°,0.207

CN(C)[C@@H]1N[C@@H](/C=N/O)C[C@H](CC(=O)c2noc(C#N)n2)[C@@H]1Cl:

conformer,shape,energy above the lowest (eV)
1,C1-N2-C4-N5 171°; N5-C6-C7-N8 135°; C7-N8-O9-H34 -178°; C10-C11-C12-C13 171°; C11-C12-C13-O14 109°; N2 on C4 equatorial; C7 on C6 axial; C12 on C11 equatorial; Cl23 on C22 axial,0.000
2,C1-N2-C4-N5 172°; N5-C6-C7-N8 136°; C7-N8-O9-H34 180°; C10-C11-C12-C13 75°; C11-C12-C13-O14 11°; N2 on C4 equatorial; C7 on C6 axial; C12 on C11 equatorial; Cl23 on C22 axial,0.011
3,C1-N2-C4-N5 -80°; N5-C6-C7-N8 132°; C7-N8-O9-H34 -179°; C10-C11-C12-C13 -56°; C11-C12-C13-O14 72°; N2 on C4 equatorial; C7 on C6 axial; C12 on C11 equatorial; Cl23 on C22 axial,0.105
4,C1-N2-C4-N5 45°; N5-C6-C7-N8 132°; C7-N8-O9-H34 -179°; C10-C11-C12-C13 -57°; C11-C12-C13-O14 73°; N2 on C4 equatorial; C7 on C6 axial; C12 on C11 equatorial; Cl23 on C22 axial,0.105
5,C1-N2-C4-N5 -179°; N5-C6-C7-N8 123°; C7-N8-O9-H34 -178°; C10-C11-C12-C13 63°; C11-C12-C13-O14 -104°; N2 on C4 axial; C7 on C6 equatorial; C12 on C11 axial; Cl23 on C22 equatorial,0.270

OCC[C@@H]1CC[C@@H]2CCCC[C@@H]12:

conformer,shape,energy above the lowest (eV)
1,H13-O1-C2-C3 179°; O1-C2-C3-C4 -62°; C2-C3-C4-C5 -63°; C6 on C7 equatorial; C4 on C12 equatorial,0.000
2,H13-O1-C2-C3 -65°; O1-C2-C3-C4 59°; C2-C3-C4-C5 177°; C6 on C7 equatorial; C4 on C12 equatorial,0.031
3,H13-O1-C2-C3 61°; O1-C2-C3-C4 62°; C2-C3-C4-C5 -73°; C6 on C7 equatorial; C4 on C12 equatorial,0.043
4,H13-O1-C2-C3 177°; O1-C2-C3-C4 172°; C2-C3-C4-C5 -180°; C6 on C7 equatorial; C4 on C12 equatorial,0.055
5,H13-O1-C2-C3 -177°; O1-C2-C3-C4 -61°; C2-C3-C4-C5 79°; C6 on C7 equatorial; C4 on C12 equatorial,0.078

OCC[C@@H]1CC[C@@H]2CCCC[C@H]12:

conformer,shape,energy above the lowest (eV)
1,H13-O1-C2-C3 179°; O1-C2-C3-C4 61°; C2-C3-C4-C5 -178°; C6 on C7 axial; C4 on C12 equatorial,0.000
2,H13-O1-C2-C3 179°; O1-C2-C3-C4 -62°; C2-C3-C4-C5 -64°; C6 on C7 axial; C4 on C12 equatorial,0.003
3,H13-O1-C2-C3 180°; O1-C2-C3-C4 178°; C2-C3-C4-C5 -177°; C6 on C7 axial; C4 on C12 equatorial,0.007
4,H13-O1-C2-C3 -65°; O1-C2-C3-C4 63°; C2-C3-C4-C5 -179°; C6 on C7 axial; C4 on C12 equatorial,0.007
5,H13-O1-C2-C3 -62°; O1-C2-C3-C4 -60°; C2-C3-C4-C5 -64°; C6 on C7 axial; C4 on C12 equatorial,0.007